# Conformers (computed, isolated molecules, atoms numbered as in the SMILES, hydrogens last, ±0.4 kJ/mol)

## O=C=C(C[SiH3])c1ccc([N+](=O)[O-])cc1

{"conformer": "1", "shape": "C2-C3-C4-Si5 104°; C2-C3-C6-C7 -7°; C8-C9-N10-O11 -2°", "energy_above_the_lowest_kj_per_mol": 0.0}
{"conformer": "2", "shape": "C2-C3-C4-Si5 -3°; C2-C3-C6-C7 -180°; C8-C9-N10-O11 -179°", "energy_above_the_lowest_kj_per_mol": 0.3}

## O=C(O)c1cc2cccc(OC(=O)[C@H]3CCNC3)c2cc1C(=O)O

{"conformer": "1", "shape": "O1-C2-O3-H25 1°; O1-C2-C4-C5 -145°; C9-C10-O11-C12 99°; C10-O11-C12-O13 -4°; O11-C12-C14-C15 165°", "energy_above_the_lowest_kj_per_mol": 0.0}
{"conformer": "2", "shape": "O1-C2-O3-H25 6°; O1-C2-C4-C5 47°; C9-C10-O11-C12 80°; C10-O11-C12-O13 1°; O11-C12-C14-C15 87°", "energy_above_the_lowest_kj_per_mol": 1.0}
{"conformer": "3", "shape": "O1-C2-O3-H25 0°; O1-C2-C4-C5 -136°; C9-C10-O11-C12 -55°; C10-O11-C12-O13 1°; O11-C12-C14-C15 -57°", "energy_above_the_lowest_kj_per_mol": 2.2}
{"conformer": "4", "shape": "O1-C2-O3-H25 -6°; O1-C2-C4-C5 -49°; C9-C10-O11-C12 50°; C10-O11-C12-O13 -4°; O11-C12-C14-C15 -61°", "energy_above_the_lowest_kj_per_mol": 5.1}
{"conformer": "5", "shape": "O1-C2-O3-H25 -6°; O1-C2-C4-C5 -47°; C9-C10-O11-C12 -75°; C10-O11-C12-O13 0°; O11-C12-C14-C15 -48°", "energy_above_the_lowest_kj_per_mol": 5.9}

## CN(C)CSC(=O)CCC#N

{"conformer": "1", "shape": "C1-N2-C4-S5 64°; N2-C4-S5-C6 97°; C4-S5-C6-O7 3°; S5-C6-C8-C9 139°; C6-C8-C9-C10 -65°", "energy_above_the_lowest_kj_per_mol": 0.0}
{"conformer": "2", "shape": "C1-N2-C4-S5 65°; N2-C4-S5-C6 -180°; C4-S5-C6-O7 0°; S5-C6-C8-C9 179°; C6-C8-C9-C10 -180°", "energy_above_the_lowest_kj_per_mol": 10.0}
{"conformer": "3", "shape": "C1-N2-C4-S5 65°; N2-C4-S5-C6 -178°; C4-S5-C6-O7 1°; S5-C6-C8-C9 -156°; C6-C8-C9-C10 70°", "energy_above_the_lowest_kj_per_mol": 11.7}
{"conformer": "4", "shape": "C1-N2-C4-S5 -166°; N2-C4-S5-C6 -102°; C4-S5-C6-O7 -1°; S5-C6-C8-C9 157°; C6-C8-C9-C10 -69°", "energy_above_the_lowest_kj_per_mol": 16.0}

## CSc1cnc(/N=N/c2cnccn2)cc1C(C)=O

{"conformer": "1", "shape": "C1-S2-C3-C4 -101°; N5-C6-N7-N8 -162°; N7-N8-C9-C10 -18°; C15-C16-C17-C18 -86°", "energy_above_the_lowest_kj_per_mol": 0.0}
{"conformer": "2", "shape": "C1-S2-C3-C4 -102°; N5-C6-N7-N8 -26°; N7-N8-C9-C10 19°; C15-C16-C17-C18 -93°", "energy_above_the_lowest_kj_per_mol": 9.8}
{"conformer": "3", "shape": "C1-S2-C3-C4 -116°; N5-C6-N7-N8 -29°; N7-N8-C9-C10 -30°; C15-C16-C17-C18 -131°", "energy_above_the_lowest_kj_per_mol": 11.4}
{"conformer": "4", "shape": "C1-S2-C3-C4 -117°; N5-C6-N7-N8 27°; N7-N8-C9-C10 28°; C15-C16-C17-C18 -131°", "energy_above_the_lowest_kj_per_mol": 11.6}

## COC(=O)[C@H]1O[C@H]1c1ccncc1

{"conformer": "1", "shape": "C1-O2-C3-O4 -1°; O2-C3-C5-O6 179°; O6-C7-C8-C9 6°", "energy_above_the_lowest_kj_per_mol": 0.0}
{"conformer": "2", "shape": "C1-O2-C3-O4 3°; O2-C3-C5-O6 -4°; O6-C7-C8-C9 177°", "energy_above_the_lowest_kj_per_mol": 1.6}
{"conformer": "3", "shape": "C1-O2-C3-O4 -173°; O2-C3-C5-O6 -167°; O6-C7-C8-C9 -170°", "energy_above_the_lowest_kj_per_mol": 32.9}
{"conformer": "4", "shape": "C1-O2-C3-O4 -168°; O2-C3-C5-O6 38°; O6-C7-C8-C9 -170°", "energy_above_the_lowest_kj_per_mol": 35.6}

## COC(=O)[C@H]1O[C@@H]1c1ccncc1

{"conformer": "1", "shape": "C1-O2-C3-O4 -1°; O2-C3-C5-O6 149°; O6-C7-C8-C9 164°", "energy_above_the_lowest_kj_per_mol": 0.0}
{"conformer": "2", "shape": "C1-O2-C3-O4 -1°; O2-C3-C5-O6 -28°; O6-C7-C8-C9 163°", "energy_above_the_lowest_kj_per_mol": 1.3}
{"conformer": "3", "shape": "C1-O2-C3-O4 176°; O2-C3-C5-O6 79°; O6-C7-C8-C9 166°", "energy_above_the_lowest_kj_per_mol": 36.4}
{"conformer": "4", "shape": "C1-O2-C3-O4 -173°; O2-C3-C5-O6 179°; O6-C7-C8-C9 168°", "energy_above_the_lowest_kj_per_mol": 36.8}